Bonds broken and formed (computed, gas phase, 298.15 K, bond dissociation enthalpies in kJ/mol, from a machine-learned potential, ±3 kJ/mol)

COC(=O)c1c(N)cccc1Cc1ccccc1 + ammonia (N) -> hydrazine (NN) + COC(=O)c1ccccc1Cc1ccccc1
Broken: N-C in COC(=O)c1c(N)cccc1Cc1ccccc1 446.1, N-H in ammonia (N) 448.6
Formed: N-N in hydrazine (NN) 273.5, C-H in COC(=O)c1ccccc1Cc1ccccc1 473.7
ΔH = 894.7 - 747.2 = 147.5 kJ/mol

COC(=O)c1cccc(Br)c1C#N + hydrogen ([H][H]) -> COC(=O)c1ccccc1C#N + hydrogen bromide (Br)
Broken: C-Br in COC(=O)c1cccc(Br)c1C#N 338.8, H-H in hydrogen ([H][H]) 435.4
Formed: C-H in COC(=O)c1ccccc1C#N 479.8, Br-H in hydrogen bromide (Br) 364.7
ΔH = 774.2 - 844.5 = -70.3 kJ/mol

COC(=O)c1cccc(C(C)(C)C)c1NC(C)=O + hydrogen ([H][H]) -> COC(=O)c1cccc(C(C)C)c1NC(C)=O + methane (C)
Broken: C-C in COC(=O)c1cccc(C(C)(C)C)c1NC(C)=O 303.1, H-H in hydrogen ([H][H]) 435.4
Formed: C-H in COC(=O)c1cccc(C(C)C)c1NC(C)=O 375.8, C-H in methane (C) 438.0
ΔH = 738.5 - 813.8 = -75.3 kJ/mol